Bracelet cut from silver, Ag62, calculated:

Root-mean-square spreads of the atoms along three axes (Å): as cut 7.1 × 5.9 × 1.3, relaxed 3.8 × 3.0 × 1.9

Energy released: 31.3 eV, error not measured